Conformers (computed, isolated molecules, atoms numbered as in the SMILES, hydrogens last, ±0.1 kcal/mol)

N=C/C=C/[N+](=O)[O-]:

{"conformer": "1", "shape": "N1-C2-C3-C4 -180°; C3-C4-N5-O6 180°", "energy_above_the_lowest_kcal_per_mol": 0.00}
{"conformer": "2", "shape": "N1-C2-C3-C4 -180°; C3-C4-N5-O6 0°", "energy_above_the_lowest_kcal_per_mol": 1.09}
{"conformer": "3", "shape": "N1-C2-C3-C4 0°; C3-C4-N5-O6 180°", "energy_above_the_lowest_kcal_per_mol": 1.64}
{"conformer": "4", "shape": "N1-C2-C3-C4 -37°; C3-C4-N5-O6 180°", "energy_above_the_lowest_kcal_per_mol": 3.66}

N=C/C=C\c1ccco1:

{"conformer": "1", "shape": "N1-C2-C3-C4 180°; C3-C4-C5-C6 180°", "energy_above_the_lowest_kcal_per_mol": 0.00}
{"conformer": "2", "shape": "N1-C2-C3-C4 180°; C3-C4-C5-C6 -180°", "energy_above_the_lowest_kcal_per_mol": 0.88}
{"conformer": "3", "shape": "N1-C2-C3-C4 -173°; C3-C4-C5-C6 27°", "energy_above_the_lowest_kcal_per_mol": 1.42}
{"conformer": "4", "shape": "N1-C2-C3-C4 -171°; C3-C4-C5-C6 24°", "energy_above_the_lowest_kcal_per_mol": 2.03}
{"conformer": "5", "shape": "N1-C2-C3-C4 -34°; C3-C4-C5-C6 -178°", "energy_above_the_lowest_kcal_per_mol": 4.81}

N=C/C=C/c1cccs1:

{"conformer": "1", "shape": "N1-C2-C3-C4 -180°; C3-C4-C5-C6 -179°", "energy_above_the_lowest_kcal_per_mol": 0.00}
{"conformer": "2", "shape": "N1-C2-C3-C4 -180°; C3-C4-C5-C6 -180°", "energy_above_the_lowest_kcal_per_mol": 0.74}
{"conformer": "3", "shape": "N1-C2-C3-C4 179°; C3-C4-C5-C6 1°", "energy_above_the_lowest_kcal_per_mol": 0.94}
{"conformer": "4", "shape": "N1-C2-C3-C4 -180°; C3-C4-C5-C6 0°", "energy_above_the_lowest_kcal_per_mol": 1.84}
{"conformer": "5", "shape": "N1-C2-C3-C4 0°; C3-C4-C5-C6 180°", "energy_above_the_lowest_kcal_per_mol": 2.18}

N=C/C=C\c1ccncc1:

{"conformer": "1", "shape": "N1-C2-C3-C4 -173°; C3-C4-C5-C6 -140°", "energy_above_the_lowest_kcal_per_mol": 0.00}
{"conformer": "2", "shape": "N1-C2-C3-C4 -37°; C3-C4-C5-C6 -40°", "energy_above_the_lowest_kcal_per_mol": 3.04}

NC(=O)/C=C/C=N\C(F)(F)F:

{"conformer": "1", "shape": "H12-N1-C2-O3 -1°; N1-C2-C4-C5 180°; C4-C5-C6-N7 179°; C6-N7-C8-F9 -179°", "energy_above_the_lowest_kcal_per_mol": 0.00}
{"conformer": "2", "shape": "H12-N1-C2-O3 7°; N1-C2-C4-C5 -25°; C4-C5-C6-N7 -178°; C6-N7-C8-F9 -61°", "energy_above_the_lowest_kcal_per_mol": 0.62}
{"conformer": "3", "shape": "H12-N1-C2-O3 -4°; N1-C2-C4-C5 -177°; C4-C5-C6-N7 -47°; C6-N7-C8-F9 -162°", "energy_above_the_lowest_kcal_per_mol": 3.87}
{"conformer": "4", "shape": "H12-N1-C2-O3 9°; N1-C2-C4-C5 -32°; C4-C5-C6-N7 -58°; C6-N7-C8-F9 -44°", "energy_above_the_lowest_kcal_per_mol": 6.12}
{"conformer": "5", "shape": "H12-N1-C2-O3 9°; N1-C2-C4-C5 -25°; C4-C5-C6-N7 50°; C6-N7-C8-F9 -81°", "energy_above_the_lowest_kcal_per_mol": 6.79}

NC(=O)/C=C/C=N\CC(=O)O:

{"conformer": "1", "shape": "H12-N1-C2-O3 -180°; N1-C2-C4-C5 180°; C4-C5-C6-N7 -180°; C6-N7-C8-C9 -179°; N7-C8-C9-O10 180°; hydrogen bond O11-H···N7 1.92 Å", "energy_above_the_lowest_kcal_per_mol": 0.00}
{"conformer": "2", "shape": "H12-N1-C2-O3 -9°; N1-C2-C4-C5 25°; C4-C5-C6-N7 -179°; C6-N7-C8-C9 -179°; N7-C8-C9-O10 179°; hydrogen bond O11-H···N7 1.92 Å", "energy_above_the_lowest_kcal_per_mol": 1.65}
{"conformer": "3", "shape": "H12-N1-C2-O3 5°; N1-C2-C4-C5 178°; C4-C5-C6-N7 180°; C6-N7-C8-C9 -76°; N7-C8-C9-O10 21°", "energy_above_the_lowest_kcal_per_mol": 1.68}
{"conformer": "4", "shape": "H12-N1-C2-O3 -2°; N1-C2-C4-C5 -180°; C4-C5-C6-N7 179°; C6-N7-C8-C9 93°; N7-C8-C9-O10 139°", "energy_above_the_lowest_kcal_per_mol": 2.92}